# Computed bond dissociation enthalpies (isolated molecules, 298.15 K, ±0.02 eV)

## FC(F)(F)Oc1cc[nH]n1

{"bond": "C-F", "radicals_formed": "fluorine atom ([F]) + F[C](F)Oc1cc[nH]n1", "bond_dissociation_enthalpy_ev": 5.507}
{"bond": "C-O", "radicals_formed": "F[C](F)F + [O]c1cc[nH]n1", "bond_dissociation_enthalpy_ev": 3.459}
{"bond": "C-O", "radicals_formed": "[O]C(F)(F)F + [c]1cc[nH]n1", "bond_dissociation_enthalpy_ev": 4.936}
{"bond": "C-H", "radicals_formed": "FC(F)(F)Oc1[c]c[nH]n1 + hydrogen atom ([H])", "bond_dissociation_enthalpy_ev": 5.301}
{"bond": "C-H", "radicals_formed": "FC(F)(F)Oc1c[c][nH]n1 + hydrogen atom ([H])", "bond_dissociation_enthalpy_ev": 5.196}
{"bond": "N-H", "radicals_formed": "FC(F)(F)OC1=N[N]C=C1 + hydrogen atom ([H])", "bond_dissociation_enthalpy_ev": 4.525}

## FC(F)(F)c1cc(-c2cccs2)[nH]n1

{"bond": "C-F", "radicals_formed": "fluorine atom ([F]) + F[C](F)c1cc(-c2cccs2)[nH]n1", "bond_dissociation_enthalpy_ev": 5.248}
{"bond": "C-C", "radicals_formed": "F[C](F)F + [c]1cc(-c2cccs2)[nH]n1", "bond_dissociation_enthalpy_ev": 4.921}
{"bond": "C-C", "radicals_formed": "FC(F)(F)c1c[c][nH]n1 + [c]1cccs1", "bond_dissociation_enthalpy_ev": 5.668}
{"bond": "C-H", "radicals_formed": "FC(F)(F)c1[c]c(-c2cccs2)[nH]n1 + hydrogen atom ([H])", "bond_dissociation_enthalpy_ev": 5.289}
{"bond": "C-H", "radicals_formed": "FC(F)(F)c1cc(-c2[c]ccs2)[nH]n1 + hydrogen atom ([H])", "bond_dissociation_enthalpy_ev": 4.990}
{"bond": "C-H", "radicals_formed": "FC(F)(F)c1cc(-c2c[c]cs2)[nH]n1 + hydrogen atom ([H])", "bond_dissociation_enthalpy_ev": 5.031}
{"bond": "C-H", "radicals_formed": "FC(F)(F)c1cc(-c2cc[c]s2)[nH]n1 + hydrogen atom ([H])", "bond_dissociation_enthalpy_ev": 5.127}
{"bond": "N-H", "radicals_formed": "FC(F)(F)C1=N[N]C(c2cccs2)=C1 + hydrogen atom ([H])", "bond_dissociation_enthalpy_ev": 4.241}

## FC(F)(F)c1cc(S)n[nH]1

{"bond": "C-F", "radicals_formed": "fluorine atom ([F]) + F[C](F)c1cc(S)n[nH]1", "bond_dissociation_enthalpy_ev": 5.177}
{"bond": "C-C", "radicals_formed": "F[C](F)F + Sc1c[c][nH]n1", "bond_dissociation_enthalpy_ev": 4.947}
{"bond": "C-S", "radicals_formed": "FC(F)(F)c1c[c]n[nH]1 + sulfanyl radical ([SH])", "bond_dissociation_enthalpy_ev": 4.010}
{"bond": "C-H", "radicals_formed": "FC(F)(F)c1[c]c(S)n[nH]1 + hydrogen atom ([H])", "bond_dissociation_enthalpy_ev": 5.298}
{"bond": "S-H", "radicals_formed": "FC(F)(F)c1cc([S])n[nH]1 + hydrogen atom ([H])", "bond_dissociation_enthalpy_ev": 3.554}
{"bond": "N-H", "radicals_formed": "FC(F)(F)C1=CC(S)=N[N]1 + hydrogen atom ([H])", "bond_dissociation_enthalpy_ev": 4.325}

## FC(F)(F)c1cc[nH]n1

{"bond": "C-F", "radicals_formed": "fluorine atom ([F]) + F[C](F)c1cc[nH]n1", "bond_dissociation_enthalpy_ev": 5.261}
{"bond": "C-C", "radicals_formed": "F[C](F)F + [c]1cc[nH]n1", "bond_dissociation_enthalpy_ev": 4.938}
{"bond": "C-H", "radicals_formed": "FC(F)(F)c1[c]c[nH]n1 + hydrogen atom ([H])", "bond_dissociation_enthalpy_ev": 5.297}
{"bond": "C-H", "radicals_formed": "FC(F)(F)c1c[c][nH]n1 + hydrogen atom ([H])", "bond_dissociation_enthalpy_ev": 5.223}
{"bond": "N-H", "radicals_formed": "FC(F)(F)C1=N[N]C=C1 + hydrogen atom ([H])", "bond_dissociation_enthalpy_ev": 4.839}

## FC(F)(F)c1ccc(-c2cc[nH]n2)cc1

{"bond": "C-F", "radicals_formed": "fluorine atom ([F]) + F[C](F)c1ccc(-c2cc[nH]n2)cc1", "bond_dissociation_enthalpy_ev": 5.133}
{"bond": "C-C", "radicals_formed": "F[C](F)F + [c]1ccc(-c2cc[nH]n2)cc1", "bond_dissociation_enthalpy_ev": 4.821}
{"bond": "C-C", "radicals_formed": "FC(F)(F)c1cc[c]cc1 + [c]1cc[nH]n1", "bond_dissociation_enthalpy_ev": 5.419}
{"bond": "C-H", "radicals_formed": "FC(F)(F)c1[c]cc(-c2cc[nH]n2)cc1 + hydrogen atom ([H])", "bond_dissociation_enthalpy_ev": 4.948}
{"bond": "C-H", "radicals_formed": "FC(F)(F)c1c[c]c(-c2cc[nH]n2)cc1 + hydrogen atom ([H])", "bond_dissociation_enthalpy_ev": 4.897}
{"bond": "C-H", "radicals_formed": "FC(F)(F)c1ccc(-c2[c]c[nH]n2)cc1 + hydrogen atom ([H])", "bond_dissociation_enthalpy_ev": 5.216}
{"bond": "C-H", "radicals_formed": "FC(F)(F)c1ccc(-c2c[c][nH]n2)cc1 + hydrogen atom ([H])", "bond_dissociation_enthalpy_ev": 5.195}
{"bond": "N-H", "radicals_formed": "FC(F)(F)c1ccc(C2=N[N]C=C2)cc1 + hydrogen atom ([H])", "bond_dissociation_enthalpy_ev": 4.466}

## FC(F)(F)c1ccc(-c2ccn[nH]2)cc1

{"bond": "C-F", "radicals_formed": "fluorine atom ([F]) + F[C](F)c1ccc(-c2ccn[nH]2)cc1", "bond_dissociation_enthalpy_ev": 5.111}
{"bond": "C-C", "radicals_formed": "F[C](F)F + [c]1ccc(-c2ccn[nH]2)cc1", "bond_dissociation_enthalpy_ev": 4.793}
{"bond": "C-C", "radicals_formed": "FC(F)(F)c1cc[c]cc1 + [c]1ccn[nH]1", "bond_dissociation_enthalpy_ev": 5.446}
{"bond": "C-H", "radicals_formed": "FC(F)(F)c1[c]cc(-c2ccn[nH]2)cc1 + hydrogen atom ([H])", "bond_dissociation_enthalpy_ev": 4.957}
{"bond": "C-H", "radicals_formed": "FC(F)(F)c1c[c]c(-c2ccn[nH]2)cc1 + hydrogen atom ([H])", "bond_dissociation_enthalpy_ev": 4.878}
{"bond": "C-H", "radicals_formed": "FC(F)(F)c1ccc(-c2[c]cn[nH]2)cc1 + hydrogen atom ([H])", "bond_dissociation_enthalpy_ev": 5.222}
{"bond": "C-H", "radicals_formed": "FC(F)(F)c1ccc(-c2c[c]n[nH]2)cc1 + hydrogen atom ([H])", "bond_dissociation_enthalpy_ev": 5.099}
{"bond": "N-H", "radicals_formed": "FC(F)(F)c1ccc(C2=CC=N[N]2)cc1 + hydrogen atom ([H])", "bond_dissociation_enthalpy_ev": 4.397}

## FC(F)(F)c1ccn[nH]1

{"bond": "C-F", "radicals_formed": "fluorine atom ([F]) + F[C](F)c1ccn[nH]1", "bond_dissociation_enthalpy_ev": 5.186}
{"bond": "C-C", "radicals_formed": "F[C](F)F + [c]1ccn[nH]1", "bond_dissociation_enthalpy_ev": 4.974}
{"bond": "C-H", "radicals_formed": "FC(F)(F)c1[c]cn[nH]1 + hydrogen atom ([H])", "bond_dissociation_enthalpy_ev": 5.272}
{"bond": "C-H", "radicals_formed": "FC(F)(F)c1c[c]n[nH]1 + hydrogen atom ([H])", "bond_dissociation_enthalpy_ev": 5.127}
{"bond": "N-H", "radicals_formed": "FC(F)(F)C1=CC=N[N]1 + hydrogen atom ([H])", "bond_dissociation_enthalpy_ev": 4.833}

## FC(F)c1cc(Cl)n[nH]1

{"bond": "C-F", "radicals_formed": "fluorine atom ([F]) + F[CH]c1cc(Cl)n[nH]1", "bond_dissociation_enthalpy_ev": 4.649}
{"bond": "C-C", "radicals_formed": "F[CH]F + Clc1c[c][nH]n1", "bond_dissociation_enthalpy_ev": 4.805}
{"bond": "C-Cl", "radicals_formed": "FC(F)c1c[c]n[nH]1 + chlorine atom ([Cl])", "bond_dissociation_enthalpy_ev": 4.319}
{"bond": "C-H", "radicals_formed": "F[C](F)c1cc(Cl)n[nH]1 + hydrogen atom ([H])", "bond_dissociation_enthalpy_ev": 4.145}
{"bond": "C-H", "radicals_formed": "FC(F)c1[c]c(Cl)n[nH]1 + hydrogen atom ([H])", "bond_dissociation_enthalpy_ev": 5.306}
{"bond": "N-H", "radicals_formed": "FC(F)C1=CC(Cl)=N[N]1 + hydrogen atom ([H])", "bond_dissociation_enthalpy_ev": 4.628}